Bonds broken and formed (calculated, isolated molecules, 298.15 K, bond dissociation enthalpies in kcal/mol, ±0.5 kcal/mol)

dimethylphosphinocyclopropane, CP(C)C1CC1 + bromine, BrBr -> hydrogen bromide, Br + CP(C)C1(Br)CC1
Broken: H-C in dimethylphosphinocyclopropane, CP(C)C1CC1 101.2, Br-Br in bromine, BrBr 46.0
Formed: H-Br in hydrogen bromide, Br 87.2, C-Br in CP(C)C1(Br)CC1 72.5
ΔH = 147.2 - 159.7 = -12.5 kcal/mol

methylsulfonylcyclopropane, CS(=O)(=O)C1CC1 + methane, C -> dimethyl sulfone, CS(C)(=O)=O + cyclopropane, C1CC1
Broken: S-C in methylsulfonylcyclopropane, CS(=O)(=O)C1CC1 82.2, C-H in methane, C 104.7
Formed: S-C in dimethyl sulfone, CS(C)(=O)=O 72.3, C-H in cyclopropane, C1CC1 108.7
ΔH = 186.9 - 181.0 = 5.9 kcal/mol